**Computed conformers (isolated molecules, atoms numbered as in the SMILES, hydrogens last, machine-learned potential, ±0.1 kcal/mol)**

NS(=O)(=O)c1cccc2cc(/C(=N/O)C(F)(F)F)ccc12

conformer	shape	ΔE (kcal/mol)
1	H22-N1-S2-O3 147°; N1-S2-C5-C6 115°; C10-C11-C12-N13 44°; C12-N13-O14-H28 -177°; C11-C12-C15-F16 3°	0.00
2	H22-N1-S2-O3 22°; N1-S2-C5-C6 115°; C10-C11-C12-N13 140°; C12-N13-O14-H28 178°; C11-C12-C15-F16 -6°	0.04
3	H22-N1-S2-O3 15°; N1-S2-C5-C6 115°; C10-C11-C12-N13 -45°; C12-N13-O14-H28 178°; C11-C12-C15-F16 -2°	0.10
4	H22-N1-S2-O3 131°; N1-S2-C5-C6 -2°; C10-C11-C12-N13 141°; C12-N13-O14-H28 179°; C11-C12-C15-F16 115°	1.02
5	H22-N1-S2-O3 1°; N1-S2-C5-C6 1°; C10-C11-C12-N13 -45°; C12-N13-O14-H28 177°; C11-C12-C15-F16 116°	1.08

NS(=O)(=O)c1cccc2cc(/C(=N\O)C(F)(F)F)ccc12

conformer	shape	ΔE (kcal/mol)
1	H22-N1-S2-O3 145°; N1-S2-C5-C6 115°; C10-C11-C12-N13 126°; C12-N13-O14-H28 -179°; C11-C12-C15-F16 -52°	0.00
2	H22-N1-S2-O3 112°; N1-S2-C5-C6 -115°; C10-C11-C12-N13 125°; C12-N13-O14-H28 -179°; C11-C12-C15-F16 64°	0.09
3	H22-N1-S2-O3 -131°; N1-S2-C5-C6 1°; C10-C11-C12-N13 128°; C12-N13-O14-H28 -179°; C11-C12-C15-F16 68°	0.99

NS(=O)(=O)c1cccc2cccc(NS(=O)(=O)c3ccccc3)c12

conformer	shape	ΔE (kcal/mol)
1	H25-N1-S2-O3 2°; N1-S2-C5-C6 -114°; C12-C13-N14-S15 51°; C13-N14-S15-O16 19°; N14-S15-C18-C19 108°; hydrogen bond N1-H···O17 2.00 Å; hydrogen bond N14-H···O4 1.78 Å	0.00
2	H25-N1-S2-O3 -8°; N1-S2-C5-C6 115°; C12-C13-N14-S15 -48°; C13-N14-S15-O16 -152°; N14-S15-C18-C19 -112°; hydrogen bond N1-H···O16 2.02 Å; hydrogen bond N14-H···O3 1.79 Å	0.01
3	H25-N1-S2-O3 47°; N1-S2-C5-C6 107°; C12-C13-N14-S15 -59°; C13-N14-S15-O16 -147°; N14-S15-C18-C19 77°; hydrogen bond N1-H···O16 1.96 Å; hydrogen bond N14-H···O4 1.80 Å	0.35
4	H25-N1-S2-O3 14°; N1-S2-C5-C6 -110°; C12-C13-N14-S15 42°; C13-N14-S15-O16 158°; N14-S15-C18-C19 -126°; hydrogen bond N1-H···O16 2.09 Å; hydrogen bond N14-H···O3 1.87 Å	0.84

NS(=O)(=O)c1cccc2ccccc12

conformer	shape	ΔE (kcal/mol)
1	H15-N1-S2-O3 178°; N1-S2-C5-C6 112°	0.00
2	H15-N1-S2-O3 145°; N1-S2-C5-C6 115°	0.17
3	H15-N1-S2-O3 3°; N1-S2-C5-C6 0°	1.16

NS(=O)(=O)c1cccc2ccsc12

conformer	shape	ΔE (kcal/mol)
1	H14-N1-S2-O3 48°; N1-S2-C5-C6 -104°	0.00
2	H14-N1-S2-O3 9°; N1-S2-C5-C6 106°	0.44
3	H14-N1-S2-O3 -130°; N1-S2-C5-C6 -1°	2.70

NS(=O)(=O)c1cccc2ncc(NO)nc12

conformer	shape	ΔE (kcal/mol)
1	H17-N1-S2-O3 -25°; N1-S2-C5-C6 124°; C11-C12-N13-O14 32°; C12-N13-O14-H24 -125°	0.00
2	H17-N1-S2-O3 -22°; N1-S2-C5-C6 120°; C11-C12-N13-O14 169°; C12-N13-O14-H24 -9°; hydrogen bond O14-H···N15 1.99 Å	0.02
3	H17-N1-S2-O3 106°; N1-S2-C5-C6 124°; C11-C12-N13-O14 -38°; C12-N13-O14-H24 126°	0.38
4	H17-N1-S2-O3 -143°; N1-S2-C5-C6 117°; C11-C12-N13-O14 -172°; C12-N13-O14-H24 -19°; hydrogen bond O14-H···N15 1.95 Å	1.18
5	H17-N1-S2-O3 -3°; N1-S2-C5-C6 1°; C11-C12-N13-O14 -170°; C12-N13-O14-H24 -7°; hydrogen bond O14-H···N15 1.94 Å	2.42